Bond lengths and angles (computed, gas phase, atoms numbered as in the SMILES, hydrogens last)

N=C(C[C@@H]1CO1)OCF:

bond   length (Å)
N1=C2  1.261
C2-C3  1.505
C3-C4  1.507
C4-C5  1.460
C5-O6  1.438
C2-O7  1.369
O7-C8  1.394
C8-F9  1.369
O6-C4  1.429

angle     value (degrees)
N1-C2-C3  129.0
N1-C2-O7  121.3
C3-C2-O7  109.7
C2-C3-C4  115.6
C3-C4-C5  123.9
C3-C4-O6  118.0
C5-C4-O6  59.7
C4-C5-O6  59.1
C5-O6-C4  61.2
C2-O7-C8  116.2
O7-C8-F9  109.5

COC(=O)Cc1cnncn1:

bond     length (Å)
C1-O2    1.435
O2-C3    1.337
C3=O4    1.203
C3-C5    1.512
C5-C6    1.497
C6:C7    1.402
C7:N8    1.323
N8:N9    1.337
N9:C10   1.324
C10:N11  1.341
N11:C6   1.322

angle       value (degrees)
C1-O2-C3    114.4
O2-C3-O4    124.1
O2-C3-C5    110.4
O4-C3-C5    125.4
C3-C5-C6    113.1
C5-C6-C7    122.5
C5-C6-N11   117.8
C7-C6-N11   119.7
C6-C7-N8    122.1
C7-N8-N9    118.3
N8-N9-C10   117.8
N9-C10-N11  127.2
C10-N11-C6  114.9

Cc1cccc(CCCO)c1:

bond    length (Å)
C1-C2   1.503
C2:C3   1.393
C3:C4   1.391
C4:C5   1.389
C5:C6   1.395
C6-C7   1.504
C7-C8   1.532
C8-C9   1.512
C9-O10  1.425
C6:C11  1.393
C11:C2  1.395

angle      value (degrees)
C1-C2-C3   120.8
C1-C2-C11  120.6
C3-C2-C11  118.5
C2-C3-C4   120.5
C3-C4-C5   120.2
C4-C5-C6   120.4
C5-C6-C7   120.6
C5-C6-C11  118.6
C7-C6-C11  120.8
C6-C7-C8   112.3
C7-C8-C9   113.0
C8-C9-O10  107.9
C6-C11-C2  121.8

CC[C@@]1(NC)CCC[C@H]2[C@@H](CCC[C@H]2Nc2nc(Cl)c[nH]2)C1:

bond      length (Å)
C1-C2     1.523
C2-C3     1.544
C3-N4     1.470
N4-C5     1.455
C3-C6     1.532
C6-C7     1.527
C7-C8     1.530
C8-C9     1.539
C9-C10    1.533
C10-C11   1.530
C11-C12   1.524
C12-C13   1.524
C13-C14   1.529
C14-N15   1.465
N15-C16   1.375
C16:N17   1.314
N17:C18   1.373
C18-Cl19  1.710
C18:C20   1.357
C20:N21   1.391
C10-C22   1.531
C22-C3    1.539
C14-C9    1.532
N21:C16   1.361

angle       value (degrees)
C1-C2-C3    115.4
C2-C3-N4    113.1
C2-C3-C6    109.1
C2-C3-C22   106.8
N4-C3-C6    106.4
N4-C3-C22   109.4
C6-C3-C22   112.0
C3-N4-C5    116.4
C3-C6-C7    117.2
C6-C7-C8    114.1
C7-C8-C9    117.1
C8-C9-C10   114.7
C8-C9-C14   111.7
C10-C9-C14  110.9

CC[C@@]1(NC)CCC[C@H]2[C@H](CCC[C@@H]2Nc2nc(Cl)c[nH]2)C1:

bond      length (Å)
C1-C2     1.522
C2-C3     1.537
C3-N4     1.476
N4-C5     1.456
C3-C6     1.539
C6-C7     1.531
C7-C8     1.529
C8-C9     1.537
C9-C10    1.540
C10-C11   1.532
C11-C12   1.522
C12-C13   1.521
C13-C14   1.524
C14-N15   1.464
N15-C16   1.377
C16:N17   1.314
N17:C18   1.373
C18-Cl19  1.709
C18:C20   1.357
C20:N21   1.390
C10-C22   1.537
C22-C3    1.535
C14-C9    1.532
N21:C16   1.360

angle       value (degrees)
C1-C2-C3    115.3
C2-C3-N4    105.2
C2-C3-C6    108.4
C2-C3-C22   112.3
N4-C3-C6    110.7
N4-C3-C22   107.6
C6-C3-C22   112.4
C3-N4-C5    117.4
C3-C6-C7    118.1
C6-C7-C8    113.5
C7-C8-C9    116.5
C8-C9-C10   113.6
C8-C9-C14   109.7
C10-C9-C14  111.7

OB(O)NNCCOc1ccncn1:

bond     length (Å)
O1-B2    1.366
B2-O3    1.368
B2-N4    1.418
N4-N5    1.407
N5-C6    1.458
C6-C7    1.518
C7-O8    1.437
O8-C9    1.339
C9:C10   1.399
C10:C11  1.375
C11:N12  1.346
N12:C13  1.322
C13:N14  1.341
N14:C9   1.321

angle        value (degrees)
O1-B2-O3     121.1
O1-B2-N4     120.5
O3-B2-N4     118.4
B2-N4-N5     119.0
N4-N5-C6     113.2
N5-C6-C7     115.1
C6-C7-O8     111.3
C7-O8-C9     117.7
O8-C9-C10    117.2
O8-C9-N14    120.3
C10-C9-N14   122.5
C9-C10-C11   116.0
C10-C11-N12  123.0
C11-N12-C13  115.2